Geometry and vibrations, computed (isolated molecules, Å, at the energy minimum)

O=C(CO)OC[SiH3], C3H8O3Si:

15
O=C(CO)OC[SiH3]
H 0.03 -1.39 3.14
C -0.96 -1.53 1.51
H 0.45 0.07 -3.24
C 0.70 0.96 -0.66
O 0.87 -0.02 1.81
Si 0.27 1.30 -2.46
H -0.86 -2.37 0.83
H -1.12 1.76 -2.56
O -0.20 -0.07 -0.18
H 1.18 2.34 -2.94
C 0.01 -0.46 1.08
H -1.97 -1.13 1.41
H 1.73 0.62 -0.54
H 0.59 1.85 -0.03
O -0.71 -1.92 2.83

Frequencies (harmonic, cm-1): 40, 84, 114, 116, 184, 238, 319, 352, 433, 513, 588, 622, 696, 786, 865, 938, 949, 959, 968, 1015, 1047, 1133, 1249, 1254, 1262, 1310, 1337, 1474, 1484, 1505, 1794, 2263, 2273, 2276, 3040, 3055, 3076, 3105, 3760
Zero-point energy: 289.9 kJ/mol
Entropy at 298.15 K (vibrations below 60 cm^-1 counted as 60): 393.1 J/(mol K)
Rotational constants (GHz): 7.440, 0.858, 0.784

O=C(COC(F)(F)F)OCCO, C5H7F3O4:

19
O=C(COC(F)(F)F)OCCO
C -0.12 0.20 -1.42
C 0.50 -1.86 -0.49
C 0.56 -2.43 0.91
H -0.05 -2.51 -1.17
O -1.37 1.72 0.08
H 1.49 -1.67 -0.88
H -0.45 -2.58 1.29
F -1.17 2.42 2.11
O 0.43 -0.05 -2.45
F -0.29 3.61 0.55
C -0.83 1.52 -1.22
F 0.61 1.75 1.11
H 1.06 -3.40 0.87
H -0.15 2.32 -1.50
C -0.57 2.36 0.94
H 0.91 -0.74 1.78
H -1.68 1.55 -1.90
O -0.21 -0.61 -0.37
O 1.32 -1.61 1.77

Frequencies (harmonic, cm-1): 23, 39, 46, 60, 101, 148, 203, 254, 265, 307, 375, 396, 445, 504, 528, 577, 621, 631, 672, 685, 855, 873, 908, 965, 1042, 1055, 1114, 1124, 1133, 1190, 1235, 1243, 1275, 1310, 1326, 1355, 1392, 1401, 1414, 1442, 1488, 1504, 1508, 1804, 3032, 3073, 3096, 3115, 3139, 3155, 3827
Zero-point energy: 354.5 kJ/mol
Entropy at 298.15 K (vibrations below 60 cm^-1 counted as 60): 463.3 J/(mol K)
Rotational constants (GHz): 1.311, 0.631, 0.479

O=C(COC(F)(F)F)OCc1ccc(Cl)cc1, C10H8ClF3O3:

25
O=C(COC(F)(F)F)OCc1ccc(Cl)cc1
O 0.90 0.21 1.00
C 1.67 -0.17 -0.16
O -0.10 1.85 -0.19
C 0.11 -0.75 -2.06
C 1.00 -2.53 -0.70
F -0.91 3.63 3.84
H 1.91 0.72 -0.73
C 0.92 -1.17 -0.99
C -0.75 1.42 2.10
H 0.04 0.30 -2.29
H 1.62 -2.86 0.12
H 2.57 -0.61 0.25
H -1.39 0.56 2.25
H -0.07 1.49 2.95
C 0.29 -3.46 -1.44
O -1.60 2.55 2.02
H -1.22 -1.36 -3.63
C -1.08 3.69 2.51
H 0.35 -4.52 -1.21
C -0.60 -1.68 -2.81
F -1.91 4.67 2.24
Cl -1.39 -4.18 -3.42
C -0.51 -3.02 -2.49
C 0.04 1.22 0.82
F 0.12 3.97 2.00

Frequencies (harmonic, cm-1): 17, 27, 29, 46, 53, 96, 101, 173, 218, 243, 262, 295, 312, 368, 403, 416, 440, 448, 499, 546, 580, 620, 634, 643, 671, 683, 710, 743, 822, 845, 864, 872, 896, 968, 989, 991, 1018, 1038, 1046, 1119, 1127, 1141, 1191, 1199, 1220, 1244, 1250, 1286, 1317, 1324, 1343, 1348, 1398, 1430, 1442, 1491, 1500, 1533, 1623, 1648, 1829, 3088, 3095, 3146, 3156, 3181, 3198, 3214, 3216
Zero-point energy: 454.1 kJ/mol
Entropy at 298.15 K (vibrations below 60 cm^-1 counted as 60): 532.0 J/(mol K)
Rotational constants (GHz): 1.176, 0.136, 0.131

O=C(COO)OCCl, C3H5ClO4:

13
O=C(COO)OCCl
C 0.06 -0.17 -0.10
H 0.75 1.64 -0.99
H -1.90 -1.41 1.13
C 0.62 0.60 -1.28
Cl -3.29 0.40 1.64
O 0.61 -1.08 0.47
H -1.12 -0.24 2.23
C -1.74 -0.36 1.35
H 2.62 -0.51 -0.13
O -1.15 0.30 0.24
O 2.80 0.26 -0.70
H -0.08 0.54 -2.11
O 1.82 0.03 -1.73

Frequencies (harmonic, cm-1): 31, 72, 120, 150, 193, 289, 311, 401, 467, 507, 586, 728, 832, 862, 965, 1000, 1019, 1046, 1120, 1241, 1252, 1284, 1367, 1406, 1425, 1452, 1514, 1801, 3058, 3108, 3121, 3180, 3715
Zero-point energy: 237.0 kJ/mol
Entropy at 298.15 K (vibrations below 60 cm^-1 counted as 60): 390.8 J/(mol K)
Rotational constants (GHz): 6.364, 0.642, 0.607